**Electron affinities of radicals, computed (gas phase, 298.15 K, from a machine-learned potential, ±2 kJ/mol)**

radical: anion, electron affinity (kJ/mol)
C#CC1C[N]CCO1: C#CC1C[N-]CCO1, 114
C=CC1CCC(=O)[C](S)C1: C=CC1CCC(=O)[C-](S)C1, 163
[CH2]C(=O)Nc1cocc1Br: [CH2-]C(=O)Nc1cocc1Br, 188
CC(CC[O])CC1CC1: CC(CC[O-])CC1CC1, 190
CP(C)(=O)CC=C[CH]C(N)=O: CP(C)(=O)CC=C[CH-]C(N)=O, 193
[CH2]C(=O)c1cc(=O)c2ccccc2o1: [CH2-]C(=O)c1cc(=O)c2ccccc2o1, 256
C=CC1CCC(=O)C([S])C1: C=CC1CCC(=O)C([S-])C1, 256
CC(=O)[N]c1cocc1Br: CC(=O)[N-]c1cocc1Br, 273
O=C(Nc1cnccn1)[C]1CCCc2nncnc21: O=C(Nc1cnccn1)[C-]1CCCc2nncnc21, 305
CP(C)(=O)CC=CCC([NH])=O: CP(C)(=O)CC=CCC([NH-])=O, 314
[C]#CC1CNCCO1: [C-]#CC1CNCCO1, 318
O=C([N]c1cnccn1)C1CCCc2nncnc21: O=C([N-]c1cnccn1)C1CCCc2nncnc21, 340
[C]#Cc1cccc(C(=O)NCCl)c1: [C-]#Cc1cccc(C(=O)NCCl)c1, 345
C#Cc1cccc(C(=O)[N]CCl)c1: C#Cc1cccc(C(=O)[N-]CCl)c1, 348